Conformers of CN(C)[C@@H]1C[C@@H](/C=N/O)S[C@]1(C(F)(F)F)S(=O)(=O)NC1(CO)CC1 (calculated, isolated molecules, atoms numbered as in the SMILES, hydrogens last, machine-learned potential, ±0.1 kcal/mol)

conformer  shape                                                                                                                                                               relative energy (kcal/mol)
1          C1-N2-C4-C5 8°; C5-C6-C7-N8 -123°; C7-N8-O9-H36 179°; S10-C11-C12-F13 173°; S10-C11-S16-O17 54°; hydrogen bond N19-H···N2 2.14 Å; hydrogen bond O22-H···O18 2.22 Å  0.00
2          C1-N2-C4-C5 -117°; C5-C6-C7-N8 -121°; C7-N8-O9-H36 179°; S10-C11-C12-F13 174°; S10-C11-S16-O17 -75°; hydrogen bond N19-H···N2 2.24 Å                                3.81
3          C1-N2-C4-C5 9°; C5-C6-C7-N8 -6°; C7-N8-O9-H36 -180°; S10-C11-C12-F13 60°; S10-C11-S16-O17 -69°                                                                      5.41
4          C1-N2-C4-C5 -115°; C5-C6-C7-N8 110°; C7-N8-O9-H36 -179°; S10-C11-C12-F13 173°; S10-C11-S16-O17 160°                                                                 5.91
5          C1-N2-C4-C5 -94°; C5-C6-C7-N8 -126°; C7-N8-O9-H36 180°; S10-C11-C12-F13 -53°; S10-C11-S16-O17 -50°                                                                  6.06